Computed electron affinities of radicals (gas phase, 298.15 K, ±0.02 eV)

radical,anion,electron affinity (eV)
C=CC[N]C,C=CC[N-]C,0.829
[NH]S(=O)(=O)C(O)(c1ccccc1)c1cncc(OC(F)(F)F)n1,[NH-]S(=O)(=O)C(O)(c1ccccc1)c1cncc(OC(F)(F)F)n1,4.167
CCc1nnc([S])[nH]1,CCc1nnc([S-])[nH]1,2.700
CCC1=NN=C(S)[N]1,CCc1nnc(S)[n-]1,3.108
[C]#CC1CCN(OC)CC1,[C-]#CC1CCN(OC)CC1,3.031